Distorted molecules, calculated positions (Å) and forces (eV/Å, ±0.009). Atoms in the order of the SMILES, hydrogens last

COC[C@H]1CC[C@H](N(C)C)C1=O

Energy above the relaxed shape: 7.35 eV

atom x y z Fx Fy Fz
C1 -2.01 3.57 0.16 6.16 0.70 -1.03
O2 -1.31 2.42 0.61 1.75 -2.21 -0.02
C3 0.28 2.49 0.64 -6.48 -8.27 -9.57
C4 0.71 1.02 0.61 -0.86 1.78 3.91
C5 0.17 0.22 1.84 14.01 -1.63 -0.15
C6 0.30 -1.26 1.45 3.00 0.76 0.15
C7 -0.22 -1.24 0.01 7.89 1.81 2.78
N8 0.30 -2.28 -0.73 -11.31 -1.90 -1.05
C9 1.48 -2.52 -1.10 11.18 0.24 -2.53
C10 -0.66 -2.47 -1.82 0.91 -5.02 -0.33
C11 0.25 0.17 -0.53 0.22 -2.48 8.91
O12 0.46 0.33 -1.61 1.46 2.20 -10.66
H13 -1.60 3.84 -0.93 -1.46 -0.28 2.09
H14 -1.58 4.24 0.91 -1.07 1.36 -0.59
H15 -3.00 3.37 0.28 -2.74 -0.25 -0.05
H16 0.47 2.91 -0.32 0.53 0.32 -1.05
H17 0.42 3.14 1.23 2.81 7.44 8.78
H18 1.80 1.12 0.72 0.09 -0.79 -0.52
H19 -0.70 0.34 2.04 -11.10 2.49 2.49
H20 0.89 0.44 2.82 -2.12 -0.35 -2.26
H21 1.41 -1.67 1.64 -2.25 1.03 -1.05
H22 -0.25 -1.88 2.09 -1.15 -0.90 0.77
H23 -1.14 -0.95 0.10 -6.45 -0.49 -0.15
H24 2.15 -2.17 -0.32 0.42 -0.91 0.82
H25 1.94 -3.60 -1.50 -2.01 2.44 1.22
H26 1.93 -1.72 -1.80 -0.66 -1.12 -0.61
H27 -0.43 -3.54 -2.28 -0.20 2.13 0.52
H28 -0.60 -1.76 -2.58 0.14 1.44 -1.37
H29 -1.66 -2.64 -1.49 -0.72 0.48 0.58

C=C/C=C\S[C@H](Cl)C=C

Energy above the relaxed shape: 0.21 eV

atom x y z Fx Fy Fz
C1 2.61 -1.14 2.93 0.03 0.00 0.01
C2 1.71 -0.66 2.06 0.00 0.01 -0.02
C3 2.08 0.06 0.85 0.02 -0.03 0.04
C4 1.22 0.62 -0.01 0.06 0.00 -0.04
S5 -0.51 0.68 0.24 -0.04 0.21 -0.47
C6 -1.09 0.63 -1.46 0.22 0.81 -0.15
Cl7 -0.45 2.19 -2.51 -0.64 -1.59 1.04
C8 -2.58 0.63 -1.45 0.24 0.36 -0.16
C9 -3.30 -0.37 -1.97 0.05 0.00 -0.03
H10 2.31 -1.68 3.81 0.00 0.00 -0.01
H11 3.67 -0.99 2.77 -0.02 0.00 0.00
H12 0.65 -0.82 2.24 -0.01 -0.01 0.01
H13 3.14 0.15 0.64 -0.02 0.00 -0.01
H14 1.57 1.15 -0.89 -0.04 0.00 0.01
H15 -0.69 -0.24 -1.97 0.19 0.27 -0.24
H16 -3.06 1.49 -0.99 -0.02 -0.01 0.01
H17 -4.38 -0.35 -1.94 -0.01 -0.01 0.04
H18 -2.82 -1.22 -2.44 0.01 -0.01 -0.03